Calculated positions (Å), relaxed molecules. Atoms in the order of the SMILES, hydrogens last

**C=C/C=C(\C(=C)C)C(=O)c1ccncc1**

28
C=C/C=C(\C(=C)C)C(=O)c1ccncc1
C 0.681 -3.063 -1.968
C 0.981 -1.769 -1.784
C 0.214 -0.925 -0.889
C 0.387 0.402 -0.695
C 1.365 1.232 -1.440
C 1.351 1.272 -2.775
C 2.342 2.024 -0.620
C -0.506 1.135 0.243
O -0.688 2.333 0.117
C -1.209 0.408 1.352
C -2.500 0.800 1.692
C -3.133 0.163 2.751
N -2.564 -0.796 3.489
C -1.318 -1.145 3.169
C -0.604 -0.587 2.113
H 1.266 -3.687 -2.625
H -0.163 -3.518 -1.466
H 1.820 -1.326 -2.302
H -0.567 -1.427 -0.329
H 0.620 0.719 -3.348
H 2.059 1.883 -3.318
H 2.925 1.366 0.027
H 1.815 2.733 0.017
H 3.026 2.574 -1.262
H -2.991 1.587 1.139
H -4.144 0.436 3.025
H -0.865 -1.911 3.785
H 0.404 -0.916 1.905

**[N-]=[N+]=CCC(=O)NCF**

15
[N-]=[N+]=CCC(=O)NCF
N 2.832 -1.318 1.852
N 2.416 -0.714 0.982
C 1.919 -0.034 -0.009
C 0.943 -0.684 -0.939
C -0.510 -0.232 -0.852
O -1.312 -0.550 -1.703
N -0.831 0.542 0.230
C -2.170 0.903 0.508
F -2.776 -0.031 1.335
H 2.366 0.932 -0.172
H 0.931 -1.763 -0.775
H 1.239 -0.539 -1.977
H -0.115 0.704 0.916
H -2.726 0.930 -0.424
H -2.202 1.854 1.031

**C[C@H]1CC[C@H](c2ccc(C(F)(F)F)cc2)CC1**

34
C[C@H]1CC[C@H](c2ccc(C(F)(F)F)cc2)CC1
C 1.359 0.884 -4.401
C 0.899 0.292 -3.078
C 1.943 0.506 -1.985
C 1.489 -0.053 -0.643
C 0.152 0.556 -0.212
C -0.301 0.036 1.127
C -0.461 0.900 2.209
C -0.873 0.431 3.450
C -1.131 -0.923 3.621
C -1.618 -1.429 4.944
F -2.957 -1.387 5.031
F -1.259 -2.700 5.158
F -1.145 -0.705 5.965
C -0.979 -1.802 2.554
C -0.567 -1.322 1.320
C -0.902 0.330 -1.301
C -0.439 0.883 -2.643
H 0.618 0.723 -5.185
H 1.510 1.961 -4.302
H 2.300 0.443 -4.727
H 0.763 -0.789 -3.206
H 2.128 1.582 -1.885
H 2.890 0.051 -2.281
H 1.377 -1.139 -0.721
H 2.242 0.131 0.126
H 0.297 1.637 -0.113
H -0.255 1.955 2.080
H -0.986 1.112 4.281
H -1.176 -2.855 2.692
H -0.449 -2.017 0.498
H -1.091 -0.743 -1.394
H -1.844 0.792 -1.000
H -0.332 1.971 -2.570
H -1.196 0.693 -3.407

**C=CC[C@@H](O)/C=C\c1ccc(N)cc1**

29
C=CC[C@@H](O)/C=C\c1ccc(N)cc1
C -2.827 -3.433 1.932
C -1.618 -2.884 1.808
C -1.253 -1.529 2.325
C -1.101 -0.524 1.181
O -2.334 -0.384 0.474
C -0.705 0.819 1.707
C 0.150 1.671 1.123
C 0.811 1.521 -0.180
C 2.100 2.030 -0.360
C 2.763 1.915 -1.572
C 2.142 1.298 -2.659
N 2.822 1.131 -3.868
C 0.845 0.809 -2.498
C 0.188 0.922 -1.281
H -3.053 -4.403 1.512
H -3.616 -2.927 2.473
H -0.849 -3.418 1.259
H -2.024 -1.165 3.007
H -0.308 -1.572 2.869
H -0.327 -0.886 0.496
H -2.702 -1.268 0.368
H -1.138 1.100 2.661
H 0.399 2.576 1.667
H 2.595 2.521 0.469
H 3.766 2.307 -1.681
H 2.220 1.041 -4.670
H 3.546 1.810 -4.030
H 0.341 0.347 -3.338
H -0.831 0.570 -1.190